# Bond dissociation enthalpies of O=[N+]([O-])C1CCCO1, computed (isolated molecules, 298.15 K, ±0.5 kcal/mol)

bond	radicals formed	bond dissociation enthalpy (kcal/mol)
C-H	O=[N+]([O-])C1[CH]CCO1 + hydrogen atom, [H]	99.0
C-H	O=[N+]([O-])C1C[CH]CO1 + hydrogen atom, [H]	98.9
C-H	O=[N+]([O-])C1CC[CH]O1 + hydrogen atom, [H]	96.5
C-H	O=[N+]([O-])[C]1CCCO1 + hydrogen atom, [H]	92.1
C-N	O=[N+][O-] + [CH]1CCCO1	60.3